Computed enthalpies of isomers (isolated molecules, 298.15 K, ±0.3 kcal/mol)

C8H6F3N7O4:

isomer: relative enthalpy (kcal/mol)
- O=C(OCNO)n1cc(/C=N\c2nnon2)nc1C(F)(F)F: 4.6
- O=C(OCNO)n1cc(/C=N/c2nnon2)nc1C(F)(F)F: 0.0

C16H29N3O4S:

- CN[C@@H]1CC[C@@](NC(=O)[C@H]2CCO2)(NS(=O)(=O)C2CCCCC2)C1: 4.7
- CN[C@@H]1CC[C@](NC(=O)[C@H]2CCO2)(NS(=O)(=O)C2CCCCC2)C1: 2.0
- CN[C@@H]1CC[C@@](NC(=O)[C@@H]2CCO2)(NS(=O)(=O)C2CCCCC2)C1: 0.6
- CN[C@@H]1CC[C@](NC(=O)[C@@H]2CCO2)(NS(=O)(=O)C2CCCCC2)C1: 0.0

C11H16F5NO3:

- ON[C@@H]1C[C@@H]2COCC[C@@H]2C[C@@]1(OC(F)(F)F)C(F)F: 5.2
- ON[C@@H]1C[C@@H]2COCC[C@@H]2C[C@]1(OC(F)(F)F)C(F)F: 4.6
- ON[C@@H]1C[C@H]2COCC[C@@H]2C[C@@]1(OC(F)(F)F)C(F)F: 0.9
- ON[C@@H]1C[C@@H]2COCC[C@H]2C[C@@]1(OC(F)(F)F)C(F)F: 0.0

C6H5NO3:

- N#CCOC(=O)/C=C\C=O: 2.4
- N#CCOC(=O)/C=C/C=O: 0.0